Reaction energies, computed (isolated molecules, 298.15 K, ±0.6 kcal/mol)

| reaction | type | heat of reaction (kcal/mol) | Gibbs energy of reaction (kcal/mol) |
| --- | --- | --- | --- |
| O=C(O)CC(=O)CCCO + C -> CCC(=O)CCCO + O=CO | exchange of groups with methane | 8.0 | 5.3 |
| O=C(O)CC(=O)CCCO + CN -> CN=C(CCCO)CC(=O)O + O | imine formation with methylamine | -2.3 | -1.0 |
| O=C(O)CC(=O)CCCO + ClCl -> O=C(O)CC(=O)CCC(O)Cl + Cl | chlorination of a saturated carbon | -34.2 | -33.6 |
| O=C(O)CC(=O)CCCO -> O=CCCC(=O)CC(=O)O + [H][H] | loss of hydrogen from the alcohol | 16.2 | 7.1 |
| C=COC(N)C=C + ClCl -> C=COC(N)(Cl)C=C + Cl | chlorination of a saturated carbon | -30.7 | -30.7 |
| C=COC(N)C=C + Br -> C=CC(N)OCCBr | addition of hydrogen bromide to the C=C bond | -12.3 | -2.0 |
| C=COC(N)C=C + BrBr -> C=COC(N)C(Br)CBr | addition of bromine to the C=C bond | -29.6 | -18.9 |
| C=COC(N)C=C + C=CC=C -> C=COC(N)C1CC=CCC1 | Diels-Alder reaction with 1,3-butadiene | -41.2 | -26.6 |